**Computed geometry (isolated molecules, Å, at the energy minimum)**

OCC[C@@H]1CC[C@H]1/C=N/c1cnccn1, C11H15N3O

30
C11H15N3O
O 1.5921 -1.7988 1.0983
C 2.2957 -0.6107 1.4003
C 2.9173 0.0327 0.1683
C 1.8957 0.3533 -0.9004
C 2.2918 1.2642 -2.0833
C 0.8763 1.8792 -2.0409
C 0.7612 1.3515 -0.5835
C -0.5681 0.8642 -0.1457
N -0.7665 -0.3534 0.1850
C -2.0779 -0.7298 0.5437
C -2.2266 -1.8080 1.4229
N -3.4218 -2.2343 1.8147
C -4.4737 -1.5844 1.3075
C -4.3245 -0.5250 0.4238
N -3.1252 -0.0882 0.0349
H 0.7667 -1.5180 0.6762
H 3.0741 -0.8756 2.1146
H 1.6310 0.1092 1.8932
H 3.6742 -0.6380 -0.2443
H 3.4263 0.9532 0.4728
H 1.4482 -0.5662 -1.2817
H 2.6085 0.7885 -3.0080
H 3.0437 1.9913 -1.7756
H 0.1917 1.3443 -2.6978
H 0.7712 2.9491 -2.2005
H 1.1058 2.1262 0.1091
H -1.3930 1.5806 -0.1333
H -1.3525 -2.3157 1.8093
H -5.4552 -1.9241 1.6076
H -5.1868 -0.0174 0.0128

Rotational constants (GHz): 1.160, 0.337, 0.271

OCC[C@@H]1CC[C@H]1/C=N\c1cnccn1, C11H15N3O

30
C11H15N3O
O -1.1547 -2.2511 -0.0439
C -2.2280 -1.3466 0.1197
C -2.1709 -0.5717 1.4331
C -1.4470 0.7647 1.3885
C -2.0712 1.9474 0.6181
C -0.6417 2.4377 0.3189
C -0.1467 0.9861 0.5595
C 1.1519 0.8463 1.2716
N 2.2467 0.3121 0.8921
C 2.3447 -0.3554 -0.3328
C 3.4373 -0.0608 -1.1631
N 3.6339 -0.6804 -2.3172
C 2.7499 -1.6339 -2.6390
C 1.6848 -1.9473 -1.8133
N 1.4715 -1.3042 -0.6585
H -0.3074 -1.7812 -0.0633
H -2.2947 -0.6576 -0.7317
H -3.1264 -1.9608 0.1006
H -3.1902 -0.3676 1.7741
H -1.7182 -1.2311 2.1761
H -1.2427 1.0991 2.4100
H -2.7410 2.6091 1.1626
H -2.5651 1.6058 -0.2916
H -0.4285 2.8760 -0.6526
H -0.2801 3.1036 1.1031
H -0.1743 0.4265 -0.3718
H 1.1807 1.3162 2.2557
H 4.1473 0.6980 -0.8640
H 2.9055 -2.1572 -3.5715
H 0.9744 -2.7218 -2.0695

Rotational constants (GHz): 0.987, 0.415, 0.334

C#CN1CCC(C=O)CC1, C8H11NO

21
C8H11NO
C 2.7961 2.2833 1.4723
C 1.8566 1.6490 1.0570
N 0.7973 0.9497 0.5971
C 0.6825 0.9195 -0.8642
C -0.6751 0.3754 -1.2691
C -0.9039 -0.9936 -0.6516
C -2.2502 -1.5719 -0.9936
O -3.0679 -1.0367 -1.7010
C -0.7338 -0.9308 0.8683
C 0.6290 -0.3630 1.2217
H 3.5954 2.8658 1.8542
H 0.8189 1.9357 -1.2266
H 1.4830 0.2990 -1.2917
H -0.7433 0.3182 -2.3550
H -1.4577 1.0556 -0.9316
H -0.1602 -1.7041 -1.0384
H -2.4670 -2.5552 -0.5335
H -1.5083 -0.2883 1.2923
H -0.8397 -1.9230 1.3105
H 0.7296 -0.2350 2.2971
H 1.4189 -1.0496 0.8859

Rotational constants (GHz): 4.016, 0.710, 0.632

CC(=O)C[C@@H](C)OC(=O)CC#N, C8H11NO3

23
C8H11NO3
C 1.9625 -0.5974 2.3587
C 1.7258 -0.2320 0.9214
O 2.1092 0.8117 0.4432
C 0.9671 -1.2454 0.0795
C 0.2199 -0.5884 -1.0567
C -0.4971 -1.5662 -1.9577
O -0.7489 0.2667 -0.3957
C -1.1053 1.3729 -1.0407
O -0.7835 1.6733 -2.1578
C -2.0263 2.2398 -0.1978
C -1.9574 1.9697 1.2351
N -1.9012 1.7611 2.3699
H 1.0093 -0.5462 2.8882
H 2.6662 0.0938 2.8107
H 2.3270 -1.6215 2.4400
H 0.2797 -1.8162 0.7062
H 1.6961 -1.9535 -0.3235
H 0.8863 0.0558 -1.6248
H -1.1760 -2.1921 -1.3797
H 0.2288 -2.2081 -2.4553
H -1.0620 -1.0347 -2.7202
H -1.7737 3.2783 -0.3966
H -3.0466 2.0786 -0.5462

Rotational constants (GHz): 1.030, 0.780, 0.548

C=C[C@@H](CC(C)=O)S/C=C\CO, C9H14O2S

26
C9H14O2S
C 2.4354 0.4425 -0.4220
C 1.2142 -0.0238 -0.6757
C -0.0419 0.6514 -0.2306
C -0.9152 1.0616 -1.4088
C -0.3627 2.2706 -2.1431
C -0.8739 2.4839 -3.5424
O 0.4261 3.0253 -1.6212
S -1.0454 -0.4593 0.8121
C 0.0482 -0.6424 2.1678
C 0.0173 -1.6607 3.0338
C -0.8817 -2.8487 2.9362
O -0.1633 -4.0633 3.1149
H 3.3171 -0.0792 -0.7642
H 2.5773 1.3672 0.1211
H 1.0819 -0.9490 -1.2275
H 0.1975 1.5391 0.3539
H -1.0461 0.2325 -2.1076
H -1.9174 1.3363 -1.0634
H -0.5759 3.4630 -3.9030
H -0.4577 1.7131 -4.1926
H -1.9585 2.3811 -3.5738
H 0.7443 0.1757 2.3050
H 0.6994 -1.6437 3.8753
H -1.4140 -2.8438 1.9806
H -1.6263 -2.8348 3.7314
H 0.5215 -4.0947 2.4437

Rotational constants (GHz): 1.904, 0.318, 0.297